**Calculated bond lengths and angles (isolated molecules, atoms numbered as in the SMILES, hydrogens last)**

[SiH3][C@@H]1CC[C@H]1CCl

bond: length (Å)
- Si1-C2: 1.868
- C2-C3: 1.557
- C3-C4: 1.542
- C4-C5: 1.545
- C5-C6: 1.502
- C6-Cl7: 1.790
- C5-C2: 1.555

angle: value (degrees)
- Si1-C2-C3: 117.8
- Si1-C2-C5: 120.5
- C3-C2-C5: 87.5
- C2-C3-C4: 88.7
- C3-C4-C5: 88.4
- C4-C5-C6: 116.9
- C4-C5-C2: 88.7
- C6-C5-C2: 118.4
- C5-C6-Cl7: 110.9

O=C[C@@H]1C[C@@H]1Cc1ccccc1

bond: length (Å)
- O1=C2: 1.212
- C2-C3: 1.475
- C3-C4: 1.513
- C4-C5: 1.484
- C5-C6: 1.510
- C6-C7: 1.506
- C7:C8: 1.396
- C8:C9: 1.389
- C9:C10: 1.392
- C10:C11: 1.390
- C11:C12: 1.392
- C5-C3: 1.530
- C12:C7: 1.394

angle: value (degrees)
- O1-C2-C3: 124.7
- C2-C3-C4: 118.9
- C2-C3-C5: 119.5
- C4-C3-C5: 58.4
- C3-C4-C5: 61.4
- C4-C5-C6: 121.4
- C4-C5-C3: 60.3
- C6-C5-C3: 121.4
- C5-C6-C7: 112.1
- C6-C7-C8: 120.4
- C6-C7-C12: 121.0
- C8-C7-C12: 118.6
- C7-C8-C9: 120.9
- C8-C9-C10: 120.0

FC(F)(F)[C@@H](Cl)CCCCl

bond: length (Å)
- F1-C2: 1.338
- C2-F3: 1.332
- C2-F4: 1.331
- C2-C5: 1.520
- C5-Cl6: 1.780
- C5-C7: 1.518
- C7-C8: 1.524
- C8-C9: 1.515
- C9-Cl10: 1.791

angle: value (degrees)
- F1-C2-F3: 107.6
- F1-C2-F4: 107.5
- F1-C2-C5: 109.3
- F3-C2-F4: 107.9
- F3-C2-C5: 112.3
- F4-C2-C5: 112.0
- C2-C5-Cl6: 108.6
- C2-C5-C7: 111.5
- Cl6-C5-C7: 111.7
- C5-C7-C8: 113.9
- C7-C8-C9: 114.8
- C8-C9-Cl10: 111.9

C=C[C@H]1CC[C@@H](N)CC1

bond: length (Å)
- C1=C2: 1.332
- C2-C3: 1.495
- C3-C4: 1.531
- C4-C5: 1.525
- C5-C6: 1.526
- C6-N7: 1.466
- C6-C8: 1.526
- C8-C9: 1.525
- C9-C3: 1.531

angle: value (degrees)
- C1-C2-C3: 125.1
- C2-C3-C4: 110.8
- C2-C3-C9: 110.8
- C4-C3-C9: 109.7
- C3-C4-C5: 111.5
- C4-C5-C6: 112.4
- C5-C6-N7: 109.2
- C5-C6-C8: 110.2
- N7-C6-C8: 109.2
- C6-C8-C9: 112.4
- C8-C9-C3: 111.5

O=C(N[C@@]12CCC[C@@H]1CNC2)c1cccnc1F

bond: length (Å)
- O1=C2: 1.226
- C2-N3: 1.344
- N3-C4: 1.461
- C4-C5: 1.537
- C5-C6: 1.526
- C6-C7: 1.529
- C7-C8: 1.531
- C8-C9: 1.543
- C9-N10: 1.461
- N10-C11: 1.456
- C2-C12: 1.507
- C12:C13: 1.392
- C13:C14: 1.388
- C14:C15: 1.385
- C15:N16: 1.338
- N16:C17: 1.305
- C17-F18: 1.346
- C8-C4: 1.560
- C17:C12: 1.396
- C11-C4: 1.553

angle: value (degrees)
- O1-C2-N3: 123.6
- O1-C2-C12: 119.0
- N3-C2-C12: 117.4
- C2-N3-C4: 124.8
- N3-C4-C5: 108.1
- N3-C4-C8: 114.0
- N3-C4-C11: 112.9
- C5-C4-C8: 105.4
- C5-C4-C11: 112.8
- C8-C4-C11: 103.4
- C4-C5-C6: 104.5
- C5-C6-C7: 102.5
- C6-C7-C8: 103.5
- C7-C8-C9: 113.4

O=S(=O)(N[C@@H]1CCCCNC1)c1ccc2nn[nH]c2c1

bond: length (Å)
- O1=S2: 1.432
- S2=O3: 1.429
- S2-N4: 1.631
- N4-C5: 1.470
- C5-C6: 1.525
- C6-C7: 1.529
- C7-C8: 1.530
- C8-C9: 1.527
- C9-N10: 1.461
- N10-C11: 1.459
- S2-C12: 1.768
- C12:C13: 1.411
- C13:C14: 1.380
- C14:C15: 1.399
- C15:N16: 1.377
- N16:N17: 1.290
- N17:N18: 1.352
- N18:C19: 1.358
- C19:C20: 1.395
- C11-C5: 1.533
- C20:C12: 1.382
- C19:C15: 1.399

angle: value (degrees)
- O1-S2-O3: 120.5
- O1-S2-N4: 111.6
- O1-S2-C12: 106.6
- O3-S2-N4: 105.7
- O3-S2-C12: 108.7
- N4-S2-C12: 102.2
- S2-N4-C5: 118.5
- N4-C5-C6: 109.1
- N4-C5-C11: 108.9
- C6-C5-C11: 114.2
- C5-C6-C7: 115.7
- C6-C7-C8: 112.8
- C7-C8-C9: 115.1
- C8-C9-N10: 112.8